Calculated vibrations (gas phase, harmonic):

**CCO[C@H]1[C@H](C(=O)N[C@H]2CCSC2)CCC[C@H]1[P@@](C)CN, C15H29N2O2PS**

Frequencies (harmonic, cm-1): 22, 26, 34, 47, 50, 58, 76, 83, 97, 111, 126, 148, 150, 169, 196, 205, 217, 230, 237, 252, 259, 264, 294, 308, 324, 353, 361, 389, 409, 427, 467, 474, 516, 536, 571, 623, 657, 669, 688, 706, 724, 747, 760, 788, 794, 823, 838, 851, 879, 882, 891, 898, 901, 911, 912, 920, 936, 959, 998, 1003, 1013, 1024, 1058, 1061, 1071, 1082, 1086, 1104, 1110, 1127, 1141, 1143, 1162, 1172, 1179, 1188, 1201, 1228, 1236, 1248, 1280, 1285, 1290, 1299, 1305, 1312, 1319, 1321, 1337, 1338, 1344, 1365, 1376, 1383, 1383, 1387, 1390, 1397, 1416, 1448, 1470, 1476, 1481, 1483, 1484, 1493, 1493, 1495, 1501, 1507, 1508, 1530, 1545, 1662, 1722, 2968, 2993, 3009, 3021, 3022, 3030, 3038, 3044, 3046, 3048, 3055, 3059, 3064, 3072, 3076, 3090, 3092, 3107, 3109, 3117, 3118, 3122, 3130, 3131, 3132, 3132, 3490, 3576, 3627
Zero-point energy: 274.8 kcal/mol
Entropy at 298.15 K (vibrations below 60 cm^-1 counted as 60): 687.4 J/(mol K)
Rotational constants (GHz): 0.340, 0.195, 0.154

**CCO[C@H]1[C@H](C(=O)N[C@@H]2CCSC2)CCC[C@H]1[P@](C)CN, C15H29N2O2PS**

Frequencies (harmonic, cm-1): 10, 32, 37, 41, 60, 68, 77, 101, 106, 133, 134, 150, 158, 185, 186, 196, 222, 234, 242, 258, 262, 286, 299, 334, 342, 357, 406, 430, 441, 447, 452, 473, 488, 508, 542, 587, 628, 654, 669, 698, 710, 751, 768, 790, 799, 808, 837, 843, 874, 882, 889, 903, 905, 908, 916, 932, 950, 974, 1001, 1005, 1016, 1044, 1067, 1072, 1076, 1077, 1105, 1109, 1127, 1133, 1135, 1138, 1153, 1171, 1201, 1202, 1211, 1226, 1240, 1250, 1273, 1281, 1295, 1301, 1310, 1314, 1320, 1329, 1339, 1347, 1356, 1367, 1369, 1377, 1386, 1394, 1400, 1403, 1415, 1421, 1468, 1478, 1480, 1485, 1492, 1494, 1495, 1497, 1499, 1507, 1510, 1517, 1551, 1678, 1703, 2998, 3004, 3013, 3015, 3023, 3032, 3033, 3035, 3039, 3042, 3047, 3064, 3067, 3071, 3072, 3085, 3087, 3087, 3096, 3106, 3118, 3119, 3124, 3131, 3134, 3134, 3478, 3570, 3644
Zero-point energy: 275.1 kcal/mol
Entropy at 298.15 K (vibrations below 60 cm^-1 counted as 60): 679.5 J/(mol K)
Rotational constants (GHz): 0.418, 0.145, 0.131

**N=CC=O, C2H3NO**

Frequencies (harmonic, cm-1): 152, 342, 582, 702, 1035, 1040, 1119, 1228, 1368, 1403, 1666, 1767, 2988, 3095, 3473
Zero-point energy: 31.4 kcal/mol
Entropy at 298.15 K (vibrations below 60 cm^-1 counted as 60): 276.9 J/(mol K)
Rotational constants (GHz): 53.767, 4.776, 4.386

**O=CC/C(=N/O)C1CC1, C6H9NO2**

Frequencies (harmonic, cm-1): 57, 71, 85, 170, 227, 270, 292, 353, 416, 440, 476, 613, 671, 719, 797, 841, 848, 910, 953, 966, 1020, 1058, 1065, 1091, 1098, 1143, 1204, 1209, 1226, 1280, 1320, 1389, 1410, 1419, 1465, 1482, 1520, 1695, 1780, 2946, 3066, 3133, 3153, 3157, 3225, 3240, 3253, 3848
Zero-point energy: 91.6 kcal/mol
Entropy at 298.15 K (vibrations below 60 cm^-1 counted as 60): 400.6 J/(mol K)
Rotational constants (GHz): 2.011, 1.334, 0.908